Bonds broken and formed, computed (isolated molecules, 298.15 K, bond dissociation enthalpies in kJ/mol, from a machine-learned potential, ±2 kJ/mol)

COC(=O)n1ccnn1 + O -> On1ccnn1 + COC=O
Broken: N-C in COC(=O)n1ccnn1 410.4, O-H in O 496.4
Formed: N-O in On1ccnn1 282.4, C-H in COC=O 415.9
ΔH = 906.8 - 698.3 = 208.5 kJ/mol

COC(=O)n1cncn1 + S -> CS + O=C(O)n1cncn1
Broken: C-O in COC(=O)n1cncn1 379.5, S-H in S 380.5
Formed: C-S in CS 311.1, O-H in O=C(O)n1cncn1 479.7
ΔH = 760.0 - 790.8 = -30.8 kJ/mol